Tautomers, calculated (isolated molecules, 298.15 K, ±2 kJ/mol)

{"tautomer_a": "CN(C=C(N)O)C(=O)CC(C)(C)C", "tautomer_b": "CN(CC(N)=O)C(=O)CC(C)(C)C", "delta_h_a_to_b_kj_per_mol": -90, "delta_g_a_to_b_kj_per_mol": -92}
{"tautomer_a": "CN(CC(=N)O)C(O)=CC(C)(C)C", "tautomer_b": "CN(CC(N)=O)C(=O)CC(C)(C)C", "delta_h_a_to_b_kj_per_mol": -161, "delta_g_a_to_b_kj_per_mol": -160}
{"tautomer_a": "CN(C=C(N)O)C(O)=CC(C)(C)C", "tautomer_b": "CN(CC(N)=O)C(=O)CC(C)(C)C", "delta_h_a_to_b_kj_per_mol": -190, "delta_g_a_to_b_kj_per_mol": -190}
{"tautomer_a": "CN(CC(N)=O)C(O)=CC(C)(C)C", "tautomer_b": "CN(CC(N)=O)C(=O)CC(C)(C)C", "delta_h_a_to_b_kj_per_mol": -108, "delta_g_a_to_b_kj_per_mol": -108}
{"tautomer_a": "CN(CC(=N)O)C(=O)CC(F)(F)F", "tautomer_b": "CN(CC(N)=O)C(=O)CC(F)(F)F", "delta_h_a_to_b_kj_per_mol": -53, "delta_g_a_to_b_kj_per_mol": -53}
{"tautomer_a": "CN(C=C(N)O)C(O)=CC(F)(F)F", "tautomer_b": "CN(CC(N)=O)C(=O)CC(F)(F)F", "delta_h_a_to_b_kj_per_mol": -170, "delta_g_a_to_b_kj_per_mol": -169}
{"tautomer_a": "CN(C=C(N)O)C(=O)CC(F)(F)F", "tautomer_b": "CN(CC(N)=O)C(=O)CC(F)(F)F", "delta_h_a_to_b_kj_per_mol": -91, "delta_g_a_to_b_kj_per_mol": -91}
{"tautomer_a": "CN(CC(=N)O)C(O)=CC(F)(F)F", "tautomer_b": "CN(CC(N)=O)C(=O)CC(F)(F)F", "delta_h_a_to_b_kj_per_mol": -134, "delta_g_a_to_b_kj_per_mol": -135}